# Vibrations of Fc1cc(CCl)n[nH]1, C4H4ClFN2, computed (gas phase, harmonic)

Harmonic vibrations (cm^-1): 47, 107, 241, 302, 395, 451, 474, 605, 667, 689, 757, 786, 796, 924, 991, 1056, 1144, 1172, 1197, 1299, 1318, 1451, 1478, 1514, 1542, 1644, 3103, 3172, 3288, 3687
Zero-point energy: 217.1 kJ/mol
Entropy at 298.15 K (vibrations below 60 cm^-1 counted as 60): 357.4 J/(mol K)
Rotational constants (GHz): 4.613, 0.883, 0.788